Length of the C-C bond by substituent (computed, isolated molecules):

substituent	molecule	length of the C-C bond (Å)
nitro	O=C(O)CC[N+](=O)[O-]	1.506
trifluoromethoxy	O=C(O)CCOC(F)(F)F	1.509
phenoxy	O=C(O)CCOc1ccccc1	1.510
chloro	O=C(O)CCCl	1.512
isopropenyl	C=C(C)CCC(=O)O	1.515
H	propionic acid, CCC(=O)O	1.517
hydroxy	O=C(O)CCO	1.519
chloromethyl	O=C(O)CCCCl	1.519
propargyl	C#CCCCC(=O)O	1.519
tert-butyl	CC(C)(C)CCC(=O)O	1.519
ethyl	CCCCC(=O)O	1.519
cyanomethyl	N#CCCCC(=O)O	1.519
silyl	O=C(O)CC[SiH3]	1.522
vinyl	C=CCCC(=O)O	1.525
2-furyl	O=C(O)CCc1ccco1	1.526
4-chlorophenyl	O=C(O)CCc1ccc(Cl)cc1	1.527
4-pyridyl	O=C(O)CCc1ccncc1	1.527
4-(trifluoromethyl)phenyl	O=C(O)CCc1ccc(C(F)(F)F)cc1	1.527